Calculated bond dissociation enthalpies (isolated molecules, 298.15 K, some bonds left out, from a machine-learned potential, ±0.5 kcal/mol)

C=CC(N=C=O)C(F)F

| bond | radicals formed | bond dissociation enthalpy (kcal/mol) |
| --- | --- | --- |
| C-F | C=CC([CH]F)N=C=O + [F] | 121.0 |
| C-H | [CH]=CC(N=C=O)C(F)F + [H] | 112.1 |
| C-H | C=[C]C(N=C=O)C(F)F + [H] | 111.0 |
| C-H | C=CC(N=C=O)[C](F)F + [H] | 103.6 |
| C-C | [CH]=C + O=C=N[CH]C(F)F | 95.1 |
| C-H | C=C[C](N=C=O)C(F)F + [H] | 80.4 |
| C-N | C=C[CH]C(F)F + [N]=C=O | 77.6 |
| C-C | C=C[CH]N=C=O + F[CH]F | 74.6 |

C#CCC1OC1CN

| bond | radicals formed | bond dissociation enthalpy (kcal/mol) |
| --- | --- | --- |
| C-H | [C]#CCC1OC1CN + [H] | 133.4 |
| C-C | [C]#C + [CH2]C1OC1CN | 122.1 |
| C-H | C#CC[C]1OC1CN + [H] | 103.6 |
| C-H | C#CCC1O[C]1CN + [H] | 103.3 |
| N-H | C#CCC1OC1C[NH] + [H] | 100.8 |
| C-C | C#CCC1[CH]O1 + [CH2]N | 89.9 |
| C-H | C#CCC1OC1[CH]N + [H] | 88.8 |
| C-H | C#C[CH]C1OC1CN + [H] | 87.4 |
| C-C | C#C[CH2] + NCC1[CH]O1 | 84.6 |
| C-N | C#CCC1OC1[CH2] + [NH2] | 83.9 |

O=CCCCl

| bond | radicals formed | bond dissociation enthalpy (kcal/mol) |
| --- | --- | --- |
| C-H | O=CC[CH]Cl + [H] | 98.1 |
| C-H | O=C[CH]CCl + [H] | 92.2 |
| C-H | O=[C]CCCl + [H] | 89.6 |
| C-Cl | [CH2]CC=O + [Cl] | 83.9 |
| C-C | [CH]=O + [CH2]CCl | 82.7 |
| C-C | [CH2]C=O + [CH2]Cl | 81.2 |

OB(O)C=CCBr

| bond | radicals formed | bond dissociation enthalpy (kcal/mol) |
| --- | --- | --- |
| B-O | [OH] + O[B]C=CCBr | 147.9 |
| C-B | O[B]O + [CH]=CCBr | 116.5 |
| O-H | [O]B(O)C=CCBr + [H] | 115.2 |
| C-H | OB(O)[C]=CCBr + [H] | 104.6 |
| C-H | OB(O)C=[C]CBr + [H] | 104.6 |
| C-C | [CH]=CB(O)O + [CH2]Br | 98.5 |
| C-H | OB(O)C=C[CH]Br + [H] | 83.5 |
| C-Br | [CH2]C=CB(O)O + [Br] | 54.5 |

NCC=C=CC1CCC1

| bond | radicals formed | bond dissociation enthalpy (kcal/mol) |
| --- | --- | --- |
| N-H | [NH]CC=C=CC1CCC1 + [H] | 101.4 |
| C-H | NCC=C=CC1[CH]CC1 + [H] | 100.7 |
| C-H | NCC=C=CC1C[CH]C1 + [H] | 100.4 |
| C-H | NC[C]=C=CC1CCC1 + [H] | 88.3 |
| C-H | NCC=C=[C]C1CCC1 + [H] | 87.9 |
| C-H | NCC=C=C[C]1CCC1 + [H] | 86.4 |
| C-C | [CH]=C=CCN + [CH]1CCC1 | 80.8 |
| C-H | N[CH]C=C=CC1CCC1 + [H] | 79.1 |
| C-N | [NH2] + [CH2]C=C=CC1CCC1 | 73.4 |
| C-C | [CH2]N + [CH]=C=CC1CCC1 | 71.9 |

C=Cc1coc(Br)n1

| bond | radicals formed | bond dissociation enthalpy (kcal/mol) |
| --- | --- | --- |
| C-C | [CH]=C + Brc1n[c]co1 | 124.9 |
| C-H | C=Cc1[c]oc(Br)n1 + [H] | 121.7 |
| C-H | [CH]=Cc1coc(Br)n1 + [H] | 113.1 |
| C-H | C=[C]c1coc(Br)n1 + [H] | 110.5 |
| C-Br | C=Cc1co[c]n1 + [Br] | 84.0 |

COC(=O)C(N)Br

| bond | radicals formed | bond dissociation enthalpy (kcal/mol) |
| --- | --- | --- |
| N-H | COC(=O)C([NH])Br + [H] | 104.6 |
| C-O | C[O] + NC(Br)[C]=O | 102.0 |
| C-H | [CH2]OC(=O)C(N)Br + [H] | 100.0 |
| C-O | [CH3] + NC(Br)C([O])=O | 91.1 |
| C-C | CO[C]=O + N[CH]Br | 88.9 |
| C-H | COC(=O)[C](N)Br + [H] | 86.4 |
| C-N | COC(=O)[CH]Br + [NH2] | 85.4 |
| C-Br | COC(=O)[CH]N + [Br] | 53.7 |

CS(=O)(=O)CC(N)CO

| bond | radicals formed | bond dissociation enthalpy (kcal/mol) |
| --- | --- | --- |
| O-H | CS(=O)(=O)CC(N)C[O] + [H] | 106.6 |
| N-H | CS(=O)(=O)CC([NH])CO + [H] | 101.0 |
| C-H | CS(=O)(=O)[CH]C(N)CO + [H] | 100.3 |
| C-O | [CH2]C(N)CS(C)(=O)=O + [OH] | 96.9 |
| C-H | CS(=O)(=O)CC(N)[CH]O + [H] | 95.5 |
| C-C | [CH2]S(C)(=O)=O + N[CH]CO | 87.5 |
| C-H | CS(=O)(=O)C[C](N)CO + [H] | 87.1 |
| C-N | CS(=O)(=O)C[CH]CO + [NH2] | 84.6 |
| C-C | CS(=O)(=O)C[CH]N + [CH2]O | 77.8 |
| C-S | [CH3] + NC(CO)C[S](=O)=O | 72.2 |
| C-S | C[S](=O)=O + [CH2]C(N)CO | 72.2 |